## Bonds broken and formed, calculated (gas phase, 298.15 K, bond dissociation enthalpies in kJ/mol, from a machine-learned potential, ±2 kJ/mol)

OCN1CCC(O)C1 + hydrogen chloride (Cl) → OC1CCN(CCl)C1 + water (O); broken C-O in OCN1CCC(O)C1 384, Cl-H in hydrogen chloride (Cl) 431; formed C-Cl in OC1CCN(CCl)C1 347, O-H in water (O) 496; ΔH 815 - 843 = -28 kJ/mol

OCN1CCCC1 + chlorine (ClCl) → OC(Cl)N1CCCC1 + hydrogen chloride (Cl); broken C-H in OCN1CCCC1 399, Cl-Cl in chlorine (ClCl) 242; formed C-Cl in OC(Cl)N1CCCC1 358, H-Cl in hydrogen chloride (Cl) 431; ΔH 641 - 789 = -148 kJ/mol